## Computed conformers of CC(C)[C@@H]1C[C@H](O)CCC1=O (gas phase, atoms numbered as in the SMILES, hydrogens last, ±0.1 kcal/mol)

conformer,shape,ΔE (kcal/mol)
1,C1-C2-C4-C5 -72°; C5-C6-O7-H23 59°,0.00
2,C1-C2-C4-C5 -168°; C5-C6-O7-H23 57°,0.15
3,C1-C2-C4-C5 64°; C5-C6-O7-H23 -178°,0.91
4,C1-C2-C4-C5 63°; C5-C6-O7-H23 -62°,1.07
5,C1-C2-C4-C5 54°; C5-C6-O7-H23 173°,2.46